## Proton affinities of CC(=O)NC(=Cc1ccc([N+](=O)[O-])cc1)C1CC1 (computed, isolated molecules, 298.15 K, machine-learned potential, ±0.03 eV)

| ion formed | atom | proton affinity (eV) |
| --- | --- | --- |
| CC(=[OH+])NC(=Cc1ccc([N+](=O)[O-])cc1)C1CC1 | O | 9.112 |